Distorted molecules, calculated positions (nm) and forces (kJ/mol/nm, ±9). Atoms in the order of the SMILES, hydrogens last

**N#Cc1ccc([C@H]2N[C@H]2C(=O)O)cc1**

Energy above the relaxed shape: 167.5 kJ/mol

atom	x (nm)	y (nm)	z (nm)	Fx (kJ/mol/nm)	Fy (kJ/mol/nm)	Fz (kJ/mol/nm)
N1	0.0091	-0.2159	0.4763	442	1616	-3204
C2	0.0173	-0.1566	0.3727	-542	-1875	4039
C3	0.0085	-0.0755	0.2584	1013	870	-1583
C4	-0.1061	-0.0154	0.2189	-3765	603	-914
C5	-0.1217	0.0579	0.0968	3101	-813	1019
C6	-0.0004	0.0721	0.0217	-4277	267	-914
C7	-0.0202	0.1450	-0.1065	168	2660	102
N8	0.0922	0.1784	-0.1978	-2852	89	-427
C9	-0.0280	0.0895	-0.2423	2483	273	599
C10	0.0084	-0.0508	-0.2515	-5566	-1069	-2366
O11	0.0982	-0.1111	-0.2138	4647	-1546	1841
O12	-0.1000	-0.1238	-0.3083	118	2174	81
C13	0.1126	0.0057	0.0601	1453	4201	-5646
C14	0.1172	-0.0514	0.1722	2916	-5649	7362
H15	-0.1999	-0.0348	0.2722	470	144	141
H16	-0.2154	0.1010	0.0657	-2	15	72
H17	-0.0848	0.2368	-0.0979	563	-1108	233
H18	0.1622	0.1122	-0.1795	1412	-1092	233
H19	-0.0881	0.1270	-0.3199	-771	509	-444
H20	-0.0779	-0.2160	-0.3122	500	-578	156
H21	0.2038	0.0272	0.0024	-423	-568	267
H22	0.2126	-0.1030	0.2076	-1087	878	-647

**CS/C=C(/O)CCl**

Energy above the relaxed shape: 94.9 kJ/mol

atom	x (nm)	y (nm)	z (nm)	Fx (kJ/mol/nm)	Fy (kJ/mol/nm)	Fz (kJ/mol/nm)
C1	0.2307	-0.0952	-0.0968	-341	3164	2803
S2	0.0954	0.0083	-0.1442	-1216	1131	1179
C3	0.0478	0.0764	0.0233	-1310	-2373	-4175
C4	-0.0773	0.0717	0.0637	-1754	-1291	574
O5	-0.1088	0.1302	0.1857	-829	-861	-719
C6	-0.1946	-0.0044	-0.0136	650	4336	609
Cl7	-0.2941	-0.0951	0.0962	-186	-721	379
H8	0.2999	-0.0315	-0.0401	56	-171	-173
H9	0.2019	-0.1699	-0.0323	-676	-1895	990
H10	0.2774	-0.1239	-0.1798	1714	-1463	-3206
H11	0.1224	0.1176	0.0748	2618	1673	1935
H12	-0.1876	0.0817	0.2186	596	478	-140
H13	-0.2605	0.0853	-0.0445	830	-1587	-64
H14	-0.1535	-0.0565	-0.0984	-152	-421	10

**CC#C/C=C/[C@H]1C[C@H]1S**

Energy above the relaxed shape: 1051.1 kJ/mol

atom	x (nm)	y (nm)	z (nm)	Fx (kJ/mol/nm)	Fy (kJ/mol/nm)	Fz (kJ/mol/nm)
C1	-0.0596	-0.3270	0.2499	6911	-32899	23383
C2	-0.0831	-0.2440	0.1886	-7949	33300	-21913
C3	-0.1024	-0.1283	0.1259	946	-9174	5375
C4	-0.1079	-0.0207	0.0576	4777	6001	-5625
C5	0.0103	0.0420	-0.0147	-5365	1029	836
C6	-0.0135	0.1724	-0.1017	-2064	-2254	3649
C7	0.1053	0.2724	-0.1036	-1451	2487	298
C8	0.0592	0.1819	-0.2212	3197	2140	-4315
S9	0.1971	0.0779	-0.2818	-1571	-1161	486
H10	-0.1637	-0.3806	0.3469	1142	1216	-1398
H11	0.0256	-0.3518	0.3558	-1606	1162	-2984
H12	-0.0714	-0.4382	0.2029	760	1786	744
H13	-0.1922	0.0321	0.0253	-1619	400	86
H14	0.1099	0.0136	-0.0070	1462	-842	324
H15	-0.1244	0.2057	-0.1062	2057	-319	267
H16	0.0683	0.3929	-0.1056	1333	-3490	51
H17	0.1992	0.2455	-0.0401	-1865	489	-1432
H18	0.0228	0.2274	-0.3209	-64	-282	2221
H19	0.1084	-0.0251	-0.3073	970	412	-53

**C=C(C)C(=N)CC(N)=O**

Energy above the relaxed shape: 34.6 kJ/mol

atom	x (nm)	y (nm)	z (nm)	Fx (kJ/mol/nm)	Fy (kJ/mol/nm)	Fz (kJ/mol/nm)
C1	0.0021	-0.1894	-0.0081	-1229	-482	-3004
C2	-0.0102	-0.0814	-0.0917	390	-1690	1397
C3	-0.0797	-0.0906	-0.2243	640	989	529
C4	0.0418	0.0467	-0.0449	-178	1928	-511
N5	0.0129	0.1606	-0.1011	804	-709	1031
C6	0.1250	0.0581	0.0797	-900	-1167	354
C7	0.0347	0.0585	0.2044	708	1607	-1284
N8	-0.0425	0.1684	0.2127	-2545	844	1449
O9	0.0427	-0.0194	0.2935	161	-1979	1425
H10	-0.0373	-0.2879	-0.0461	390	1074	623
H11	0.0484	-0.1890	0.0855	552	177	1171
H12	-0.1053	-0.1901	-0.2493	-194	-996	-128
H13	-0.0156	-0.0499	-0.3018	21	52	-207
H14	-0.1698	-0.0317	-0.2209	-437	245	-142
H15	-0.0437	0.1444	-0.1810	-716	-63	-940
H16	0.1914	-0.0258	0.0900	311	-242	78
H17	0.1803	0.1490	0.0799	307	652	-210
H18	-0.0632	0.2260	0.1332	256	-91	-320
H19	-0.1188	0.1690	0.2866	1660	-149	-1307

**CSc1ccc(OS(=O)(=O)O)cc1**

Energy above the relaxed shape: 31.6 kJ/mol

atom	x (nm)	y (nm)	z (nm)	Fx (kJ/mol/nm)	Fy (kJ/mol/nm)	Fz (kJ/mol/nm)
C1	0.3401	-0.1124	-0.1741	738	-131	-332
S2	0.2457	-0.2303	-0.0827	-2633	1689	648
C3	0.0921	-0.1175	-0.0505	1122	-1332	-41
C4	-0.0136	-0.1751	0.0212	345	-146	-115
C5	-0.1278	-0.1020	0.0492	-96	54	21
C6	-0.1360	0.0292	0.0050	17	-43	8
O7	-0.2547	0.1002	0.0293	26	-20	-10
S8	-0.2562	0.2006	0.1510	-7	22	30
O9	-0.3869	0.2518	0.1544	-12	-6	-7
O10	-0.1409	0.2831	0.1466	5	-12	-3
O11	-0.2401	0.1026	0.2737	-10	14	-19
C12	-0.0335	0.0885	-0.0661	-30	-40	27
C13	0.0811	0.0146	-0.0939	305	-291	-42
H14	0.4289	-0.1715	-0.1951	296	288	-258
H15	0.3689	-0.0248	-0.1164	-54	-62	81
H16	0.2942	-0.0828	-0.2682	-66	-82	54
H17	-0.0060	-0.2778	0.0546	-15	36	-7
H18	-0.2103	-0.1455	0.1037	10	9	-6
H19	-0.1483	0.1062	0.3031	19	-5	5
H20	-0.0429	0.1910	-0.0985	8	29	-13
H21	0.1606	0.0614	-0.1495	31	28	-24

**C=C(C)/C=C\[C@H]1C[C@H]1[SiH3]**

Energy above the relaxed shape: 45.3 kJ/mol

atom	x (nm)	y (nm)	z (nm)	Fx (kJ/mol/nm)	Fy (kJ/mol/nm)	Fz (kJ/mol/nm)
C1	-0.0613	-0.1943	0.1127	671	1965	-2278
C2	0.0235	-0.2129	0.0086	58	-178	679
C3	0.1055	-0.3401	-0.0063	-950	-199	284
C4	0.0463	-0.1117	-0.0960	-484	-2656	-1571
C5	0.0516	0.0178	-0.0834	625	2822	742
C6	0.0543	0.0981	0.0425	-1095	-1489	-1073
C7	0.0953	0.2352	0.0436	1730	3201	-1445
C8	-0.0493	0.2091	0.0641	-784	-91	501
Si9	-0.1781	0.2496	-0.0621	-723	-420	358
H10	-0.0701	-0.2636	0.1881	-301	-1425	1454
H11	-0.1170	-0.1000	0.1180	108	-512	103
H12	0.0794	-0.4107	0.0740	258	299	-101
H13	0.2118	-0.3167	-0.0023	-43	-191	-212
H14	0.0773	-0.3927	-0.0991	433	367	119
H15	0.0551	-0.1549	-0.2005	-30	546	1221
H16	0.0683	0.0830	-0.1678	-87	-281	-506
H17	0.0742	0.0424	0.1283	285	-771	1249
H18	0.1560	0.2760	0.1264	-448	-379	-543
H19	0.1188	0.2854	-0.0571	-107	-876	1519
H20	-0.0843	0.2178	0.1667	89	-88	-63
H21	-0.2837	0.1430	-0.0694	273	256	147
H22	-0.1195	0.2541	-0.1938	329	192	-570
H23	-0.2481	0.3771	-0.0314	193	-89	-14

**CC(=O)NCC(=O)CC(=O)N=[N+]=[N-]**

Energy above the relaxed shape: 25.9 kJ/mol

atom	x (nm)	y (nm)	z (nm)	Fx (kJ/mol/nm)	Fy (kJ/mol/nm)	Fz (kJ/mol/nm)
C1	0.2128	-0.0958	-0.1458	579	1323	-924
C2	0.1664	-0.0814	-0.0039	8	-585	-363
O3	0.1597	-0.1791	0.0693	-52	344	175
N4	0.1314	0.0436	0.0345	-43	-1033	780
C5	0.0824	0.0677	0.1655	94	-1580	1232
C6	-0.0661	0.0399	0.1963	1134	520	-986
O7	-0.1128	0.0805	0.2989	-395	-19	522
C8	-0.1455	-0.0344	0.0926	-160	941	-814
C9	-0.1745	0.0544	-0.0322	1552	-120	1959
O10	-0.1212	0.1632	-0.0472	-897	-736	-394
N11	-0.2570	-0.0145	-0.1205	-252	353	-372
N12	-0.2819	0.0562	-0.2216	-245	156	-643
N13	-0.3105	0.1107	-0.3157	119	-188	365
H14	0.1592	-0.1738	-0.1975	-97	-329	101
H15	0.1994	-0.0019	-0.2052	44	-632	506
H16	0.3207	-0.1177	-0.1489	-425	-104	148
H17	0.1238	0.1154	-0.0306	-76	1003	-1187
H18	0.1392	-0.0005	0.2323	-422	176	-229
H19	0.1076	0.1640	0.2006	37	1185	117
H20	-0.0924	-0.1211	0.0577	333	-450	-151
H21	-0.2358	-0.0667	0.1387	-837	-226	156

**C[S@](=O)[C@@H]1C[C@H]1C=O**

Energy above the relaxed shape: 147.7 kJ/mol

atom	x (nm)	y (nm)	z (nm)	Fx (kJ/mol/nm)	Fy (kJ/mol/nm)	Fz (kJ/mol/nm)
C1	-0.1825	-0.1115	-0.0798	-3831	1826	-166
S2	-0.0795	-0.1629	0.0448	2052	-1140	-1225
O3	-0.1343	-0.1075	0.1646	-1030	931	2728
C4	0.0572	-0.0567	-0.0005	-3042	1619	6472
C5	0.1426	-0.0149	0.1088	197	2133	-323
C6	0.0501	0.0964	0.0508	-823	-2476	-936
C7	0.1025	0.1788	-0.0550	1985	2542	-2169
O8	0.1972	0.1538	-0.1340	-2079	-147	1990
H9	-0.2043	0.0021	-0.0772	230	-1776	361
H10	-0.1507	-0.1311	-0.1750	1499	-579	-2323
H11	-0.2784	-0.1717	-0.0775	836	867	520
H12	0.1049	-0.0752	-0.0801	3019	-1145	-6128
H13	0.2477	0.0061	0.0961	44	-284	-383
H14	0.1136	-0.0224	0.2079	-519	-982	1653
H15	-0.0486	0.1177	0.1000	1376	-21	-311
H16	0.0608	0.2859	-0.0646	88	-1367	238